## Reaction enthalpies from bond strengths, computed (isolated molecules, 298.15 K, bond dissociation enthalpies in kcal/mol, ±0.5 kcal/mol)

O=C1C(O)CCC1C1CO1 + hydrogen chloride (Cl) → O=C1C(Cl)CCC1C1CO1 + water (O); broken C-O in O=C1C(O)CCC1C1CO1 87.1, Cl-H in hydrogen chloride (Cl) 103.0; formed C-Cl in O=C1C(Cl)CCC1C1CO1 73.7, O-H in water (O) 118.6; ΔH 190.1 - 192.3 = -2.2 kcal/mol